Computed bond dissociation enthalpy by substituent (gas phase, 298.15 K, from a machine-learned potential, ±0.4 kcal/mol)

{"substituent": "cyano", "molecule": "N#CCOB(O)O", "product": "N#CC[O] + O[B]O", "bond_dissociation_enthalpy_kcal_per_mol": 137.5}
{"substituent": "aminomethyl", "molecule": "NCCOB(O)O", "product": "NCC[O] + O[B]O", "bond_dissociation_enthalpy_kcal_per_mol": 135.9}
{"substituent": "amino", "molecule": "NCOB(O)O", "product": "NC[O] + O[B]O", "bond_dissociation_enthalpy_kcal_per_mol": 136.4}
{"substituent": "4-aminophenyl", "molecule": "Nc1ccc(COB(O)O)cc1", "product": "Nc1ccc(C[O])cc1 + O[B]O", "bond_dissociation_enthalpy_kcal_per_mol": 136.0}
{"substituent": "dimethylphosphino", "molecule": "CP(C)COB(O)O", "product": "CP(C)C[O] + O[B]O", "bond_dissociation_enthalpy_kcal_per_mol": 128.4}
{"substituent": "fluoro", "molecule": "OB(O)OCF", "product": "O[B]O + [O]CF", "bond_dissociation_enthalpy_kcal_per_mol": 132.9}
{"substituent": "methoxycarbonyl", "molecule": "COC(=O)COB(O)O", "product": "COC(=O)C[O] + O[B]O", "bond_dissociation_enthalpy_kcal_per_mol": 137.5}
{"substituent": "trifluoromethyl", "molecule": "OB(O)OCC(F)(F)F", "product": "O[B]O + [O]CC(F)(F)F", "bond_dissociation_enthalpy_kcal_per_mol": 137.5}